# Effects of one substituent (calculated, gas phase, 298.15 K, machine-learned potential, ±0.5 kcal/mol)

## Bond dissociation enthalpy

{"substituent": "vinyl", "molecule": "C=CCOC(=N)Cc1ccco1", "product": "[CH2]C=C + N=C([O])Cc1ccco1", "bond_dissociation_enthalpy_kcal_per_mol": 66.6}
{"substituent": "ethynyl", "molecule": "C#CCOC(=N)Cc1ccco1", "product": "C#C[CH2] + N=C([O])Cc1ccco1", "bond_dissociation_enthalpy_kcal_per_mol": 67.7}
{"substituent": "acetyl", "molecule": "CC(=O)COC(=N)Cc1ccco1", "product": "[CH2]C(C)=O + N=C([O])Cc1ccco1", "bond_dissociation_enthalpy_kcal_per_mol": 75.3}
{"substituent": "dimethylamino", "molecule": "CN(C)COC(=N)Cc1ccco1", "product": "[CH2]N(C)C + N=C([O])Cc1ccco1", "bond_dissociation_enthalpy_kcal_per_mol": 78.0}
{"substituent": "H", "molecule": "COC(=N)Cc1ccco1", "product": "[CH3] + N=C([O])Cc1ccco1", "bond_dissociation_enthalpy_kcal_per_mol": 80.2}
{"substituent": "nitro", "molecule": "N=C(Cc1ccco1)OC[N+](=O)[O-]", "product": "N=C([O])Cc1ccco1 + [CH2][N+](=O)[O-]", "bond_dissociation_enthalpy_kcal_per_mol": 81.6}
{"substituent": "propargyl", "molecule": "C#CCCOC(=N)Cc1ccco1", "product": "C#CC[CH2] + N=C([O])Cc1ccco1", "bond_dissociation_enthalpy_kcal_per_mol": 82.6}
{"substituent": "fluoro", "molecule": "N=C(Cc1ccco1)OCF", "product": "N=C([O])Cc1ccco1 + [CH2]F", "bond_dissociation_enthalpy_kcal_per_mol": 86.1}

{"substituent": "trimethylsilyl", "molecule": "C[Si](C)(C)CC(O)[Si](C)(C)C", "product": "C[Si](C)C(O)C[Si](C)(C)C + [CH3]", "bond_dissociation_enthalpy_kcal_per_mol": 92.3}
{"substituent": "dihydroxyboryl", "molecule": "C[Si](C)(C)C(O)CB(O)O", "product": "[CH3] + C[Si](C)C(O)CB(O)O", "bond_dissociation_enthalpy_kcal_per_mol": 92.5}
{"substituent": "benzyl", "molecule": "C[Si](C)(C)C(O)CCc1ccccc1", "product": "[CH3] + C[Si](C)C(O)CCc1ccccc1", "bond_dissociation_enthalpy_kcal_per_mol": 92.7}
{"substituent": "chloromethyl", "molecule": "C[Si](C)(C)C(O)CCCl", "product": "[CH3] + C[Si](C)C(O)CCCl", "bond_dissociation_enthalpy_kcal_per_mol": 92.7}
{"substituent": "silyl", "molecule": "C[Si](C)(C)C(O)C[SiH3]", "product": "[CH3] + C[Si](C)C(O)C[SiH3]", "bond_dissociation_enthalpy_kcal_per_mol": 92.7}
{"substituent": "cyanomethyl", "molecule": "C[Si](C)(C)C(O)CCC#N", "product": "[CH3] + C[Si](C)C(O)CCC#N", "bond_dissociation_enthalpy_kcal_per_mol": 92.8}
{"substituent": "hydroxy", "molecule": "C[Si](C)(C)C(O)CO", "product": "[CH3] + C[Si](C)C(O)CO", "bond_dissociation_enthalpy_kcal_per_mol": 92.9}
{"substituent": "fluoromethyl", "molecule": "C[Si](C)(C)C(O)CCF", "product": "[CH3] + C[Si](C)C(O)CCF", "bond_dissociation_enthalpy_kcal_per_mol": 92.9}
{"substituent": "phenyl", "molecule": "C[Si](C)(C)C(O)Cc1ccccc1", "product": "[CH3] + C[Si](C)C(O)Cc1ccccc1", "bond_dissociation_enthalpy_kcal_per_mol": 93.0}
{"substituent": "mercapto", "molecule": "C[Si](C)(C)C(O)CS", "product": "[CH3] + C[Si](C)C(O)CS", "bond_dissociation_enthalpy_kcal_per_mol": 93.0}
{"substituent": "2-thienyl", "molecule": "C[Si](C)(C)C(O)Cc1cccs1", "product": "[CH3] + C[Si](C)C(O)Cc1cccs1", "bond_dissociation_enthalpy_kcal_per_mol": 93.1}
{"substituent": "4-(trifluoromethyl)phenyl", "molecule": "C[Si](C)(C)C(O)Cc1ccc(C(F)(F)F)cc1", "product": "[CH3] + C[Si](C)C(O)Cc1ccc(C(F)(F)F)cc1", "bond_dissociation_enthalpy_kcal_per_mol": 93.1}
{"substituent": "4-aminophenyl", "molecule": "C[Si](C)(C)C(O)Cc1ccc(N)cc1", "product": "[CH3] + C[Si](C)C(O)Cc1ccc(N)cc1", "bond_dissociation_enthalpy_kcal_per_mol": 93.1}
{"substituent": "trifluoromethoxy", "molecule": "C[Si](C)(C)C(O)COC(F)(F)F", "product": "[CH3] + C[Si](C)C(O)COC(F)(F)F", "bond_dissociation_enthalpy_kcal_per_mol": 93.2}
{"substituent": "hydroxymethyl", "molecule": "C[Si](C)(C)C(O)CCO", "product": "[CH3] + C[Si](C)C(O)CCO", "bond_dissociation_enthalpy_kcal_per_mol": 93.2}
{"substituent": "4-methoxyphenyl", "molecule": "COc1ccc(CC(O)[Si](C)(C)C)cc1", "product": "COc1ccc(CC(O)[Si](C)C)cc1 + [CH3]", "bond_dissociation_enthalpy_kcal_per_mol": 93.3}
{"substituent": "vinyl", "molecule": "C=CCC(O)[Si](C)(C)C", "product": "C=CCC(O)[Si](C)C + [CH3]", "bond_dissociation_enthalpy_kcal_per_mol": 93.4}
{"substituent": "formyl", "molecule": "C[Si](C)(C)C(O)CC=O", "product": "[CH3] + C[Si](C)C(O)CC=O", "bond_dissociation_enthalpy_kcal_per_mol": 93.4}
{"substituent": "4-pyridyl", "molecule": "C[Si](C)(C)C(O)Cc1ccncc1", "product": "[CH3] + C[Si](C)C(O)Cc1ccncc1", "bond_dissociation_enthalpy_kcal_per_mol": 93.4}
{"substituent": "4-cyanophenyl", "molecule": "C[Si](C)(C)C(O)Cc1ccc(C#N)cc1", "product": "[CH3] + C[Si](C)C(O)Cc1ccc(C#N)cc1", "bond_dissociation_enthalpy_kcal_per_mol": 93.5}

## Deprotonation enthalpy

{"substituent": "hydroxymethyl", "molecule": "C=C(C)CC(=O)CC(O)CO", "product": "C=C(C)[CH-]C(=O)CC(O)CO", "deprotonation_enthalpy_kcal_per_mol": 339.3}
{"substituent": "4-cyanophenyl", "molecule": "C=C(C)CC(=O)CC(O)c1ccc(C#N)cc1", "product": "C=C(C)[CH-]C(=O)CC(O)c1ccc(C#N)cc1", "deprotonation_enthalpy_kcal_per_mol": 339.6}
{"substituent": "phenyl", "molecule": "C=C(C)CC(=O)CC(O)c1ccccc1", "product": "C=C(C)[CH-]C(=O)CC(O)c1ccccc1", "deprotonation_enthalpy_kcal_per_mol": 343.0}
{"substituent": "cyclopropyl", "molecule": "C=C(C)CC(=O)CC(O)C1CC1", "product": "C=C(C)[CH-]C(=O)CC(O)C1CC1", "deprotonation_enthalpy_kcal_per_mol": 343.0}
{"substituent": "methoxy", "molecule": "C=C(C)CC(=O)CC(O)OC", "product": "C=C(C)[CH-]C(=O)CC(O)OC", "deprotonation_enthalpy_kcal_per_mol": 343.6}
{"substituent": "H", "molecule": "C=C(C)CC(=O)CCO", "product": "C=C(C)[CH-]C(=O)CCO", "deprotonation_enthalpy_kcal_per_mol": 345.3}